# Bond lengths and angles, calculated (isolated molecules, atoms numbered as in the SMILES, hydrogens last)

## C=CC/C=C/O[C@@H](C=C)c1ccncc1

bond,length (Å)
C1=C2,1.332
C2-C3,1.501
C3-C4,1.502
C4=C5,1.334
C5-O6,1.362
O6-C7,1.414
C7-C8,1.503
C8=C9,1.330
C7-C10,1.515
C10:C11,1.389
C11:C12,1.391
C12:N13,1.334
N13:C14,1.337
C14:C15,1.388
C15:C10,1.390
C1-H16,1.080
C1-H17,1.082
C2-H18,1.085
C3-H19,1.093
C3-H20,1.092
C4-H21,1.082
C5-H22,1.082
C7-H23,1.097
C8-H24,1.083
C9-H25,1.080
C9-H26,1.079
C11-H27,1.083
C12-H28,1.083
C14-H29,1.082
C15-H30,1.081

angle,value (degrees)
C1-C2-C3,124.3
C2-C3-C4,111.7
C3-C4-C5,121.7
C4-C5-O6,128.4
C5-O6-C7,117.0
O6-C7-C8,108.3
O6-C7-C10,112.0
C8-C7-C10,109.7
C7-C8-C9,124.7
C7-C10-C11,121.0
C7-C10-C15,121.0
C11-C10-C15,117.9
C10-C11-C12,119.0
C11-C12-N13,123.7

## O=[N+]([O-])/C=C(/C(F)F)C1CC1

bond,length (Å)
O1=N2,1.225
N2-O3,1.220
N2-C4,1.456
C4=C5,1.329
C5-C6,1.504
C6-F7,1.359
C6-F8,1.354
C5-C9,1.482
C9-C10,1.510
C10-C11,1.502
C11-C9,1.497
C4-H12,1.076
C6-H13,1.089
C9-H14,1.081
C10-H15,1.078
C10-H16,1.080
C11-H17,1.078
C11-H18,1.080

angle,value (degrees)
O1-N2-O3,125.7
O1-N2-C4,115.5
O3-N2-C4,118.8
N2-C4-C5,122.0
C4-C5-C6,118.3
C4-C5-C9,126.8
C6-C5-C9,114.9
C5-C6-F7,108.6
C5-C6-F8,112.0
F7-C6-F8,107.4
C5-C9-C10,118.8
C5-C9-C11,121.5
C10-C9-C11,59.9
C9-C10-C11,59.6

## O=[N+]([O-])/C=C(\C(F)F)C1CC1

bond,length (Å)
O1=N2,1.224
N2-O3,1.224
N2-C4,1.453
C4=C5,1.334
C5-C6,1.510
C6-F7,1.360
C6-F8,1.356
C5-C9,1.481
C9-C10,1.511
C10-C11,1.501
C11-C9,1.500
C4-H12,1.076
C6-H13,1.082
C9-H14,1.080
C10-H15,1.078
C10-H16,1.079
C11-H17,1.079
C11-H18,1.079

angle,value (degrees)
O1-N2-O3,125.1
O1-N2-C4,119.6
O3-N2-C4,115.4
N2-C4-C5,125.2
C4-C5-C6,124.5
C4-C5-C9,120.4
C6-C5-C9,115.1
C5-C6-F7,108.4
C5-C6-F8,108.9
F7-C6-F8,107.0
C5-C9-C10,118.2
C5-C9-C11,122.0
C10-C9-C11,59.8
C9-C10-C11,59.7

## [C-]#[N+]CC#C

bond,length (Å)
C1#N2,1.170
N2-C3,1.426
C3-C4,1.462
C4#C5,1.202
C3-H6,1.088
C3-H7,1.088
C5-H8,1.062

angle,value (degrees)
C1-N2-C3,179.5
N2-C3-C4,112.0
C3-C4-C5,179.0

## C/N=C(\CCc1ccccc1)c1ccccc1

bond,length (Å)
C1-N2,1.454
N2=C3,1.277
C3-C4,1.511
C4-C5,1.541
C5-C6,1.503
C6:C7,1.395
C7:C8,1.391
C8:C9,1.391
C9:C10,1.391
C10:C11,1.390
C3-C12,1.492
C12:C13,1.400
C13:C14,1.386
C14:C15,1.393
C15:C16,1.388
C16:C17,1.392
C11:C6,1.395
C17:C12,1.396
C1-H18,1.092
C1-H19,1.086
C1-H20,1.092
C4-H21,1.091
C4-H22,1.088
C5-H23,1.090
C5-H24,1.091
C7-H25,1.083
C8-H26,1.081
C9-H27,1.081
C10-H28,1.081
C11-H29,1.083
C13-H30,1.080
C14-H31,1.081
C15-H32,1.081
C16-H33,1.081
C17-H34,1.080

angle,value (degrees)
C1-N2-C3,120.0
N2-C3-C4,125.4
N2-C3-C12,116.9
C4-C3-C12,117.7
C3-C4-C5,112.0
C4-C5-C6,111.7
C5-C6-C7,120.7
C5-C6-C11,120.5
C7-C6-C11,118.7
C6-C7-C8,120.7
C7-C8-C9,120.2
C8-C9-C10,119.6
C9-C10-C11,120.0
C10-C11-C6,120.8